Calculated bond strengths of CP(C)c1ccc(SC2CCC3CCCSC3N2)s1 (gas phase, 298.15 K, ±0.7 kcal/mol):

bond	radicals formed	bond dissociation enthalpy (kcal/mol)
C-S	CP(C)c1ccc([S])s1 + [CH]1CCC2CCCSC2N1	57.9
C-P	methyl radical, [CH3] + C[P]c1ccc(SC2CCC3CCCSC3N2)s1	67.9
C-H	CP(C)c1ccc(S[C]2CCC3CCCSC3N2)s1 + hydrogen atom, [H]	88.2
C-H	CP(C)c1ccc(SC2CCC3CCCS[C]3N2)s1 + hydrogen atom, [H]	89.3
C-P	C[P]C + [c]1ccc(SC2CCC3CCCSC3N2)s1	91.7
C-S	CP(C)c1cc[c]s1 + [S]C1CCC2CCCSC2N1	92.4
C-H	CP(C)c1ccc(SC2CCC3CC[CH]SC3N2)s1 + hydrogen atom, [H]	96.6
C-H	[CH2]P(C)c1ccc(SC2CCC3CCCSC3N2)s1 + hydrogen atom, [H]	97.5
N-H	CP(C)c1ccc(SC2CCC3CCCSC3[N]2)s1 + hydrogen atom, [H]	97.7
C-H	CP(C)c1ccc(SC2CCC3C[CH]CSC3N2)s1 + hydrogen atom, [H]	98.2
C-H	CP(C)c1ccc(SC2[CH]CC3CCCSC3N2)s1 + hydrogen atom, [H]	98.3
C-H	CP(C)c1ccc(SC2CCC3[CH]CCSC3N2)s1 + hydrogen atom, [H]	99.1
C-H	CP(C)c1ccc(SC2C[CH]C3CCCSC3N2)s1 + hydrogen atom, [H]	99.2
C-H	CP(C)c1ccc(SC2CC[C]3CCCSC3N2)s1 + hydrogen atom, [H]	100.0
C-H	CP(C)c1[c]cc(SC2CCC3CCCSC3N2)s1 + hydrogen atom, [H]	114.7
C-H	CP(C)c1c[c]c(SC2CCC3CCCSC3N2)s1 + hydrogen atom, [H]	115.7